Torsional profiles, computed (isolated molecules, the rest relaxed at each angle, atoms numbered as in the SMILES, hydrogens last, from a machine-learned potential, ±0.1 kcal/mol):

c1coc([C@@H]2COCO2)c1:

O3-C4-C5-C6 angle (degrees): torsional energy (kcal/mol)
-150: 1.7
-120: 1.7
-90: 0.9
-60: 0.6
-30: 1.7
0: 2.4
30: 0.7
60: 0.0
90: 2.0
120: 3.8
150: 3.4
180: 2.0

CC(=O)/N=C/C(F)(F)F:

C1-C2-N4-C5 angle (degrees): torsional energy (kcal/mol)
-150: 0.4
-120: 0.0
-90: 0.8
-60: 2.5
-30: 5.0
0: 6.1
30: 5.0
60: 2.5
90: 0.8
120: 0.0
150: 0.4
180: 1.4

N#CC[C@@H]1CCC=C[C@@H]1c1cccs1:

C2-C3-C4-C5 angle (degrees): torsional energy (kcal/mol)
-150: 1.8
-120: 4.0
-90: 1.8
-60: 0.1
-30: 2.8
0: 4.9
30: 2.3
60: 2.2
90: 7.2
120: 10.2
150: 4.6
180: 0.0

O[C@@H]1CC[C@@H]1[SiH3]:

H7-O1-C2-C3 angle (degrees): torsional energy (kcal/mol)
-150: 0.9
-120: 1.0
-90: 0.2
-60: 0.1
-30: 0.9
0: 1.2
30: 0.6
60: 0.7
90: 1.8
120: 2.1
150: 1.4
180: 0.4

NS(=O)(=O)CCl:

N1-S2-C5-Cl6 angle (degrees): torsional energy (kcal/mol)
-150: 3.1
-120: 4.6
-90: 2.0
-60: 0.0
-30: 2.5
0: 4.8
30: 2.5
60: 0.0
90: 2.0
120: 4.6
150: 3.1
180: 1.2